**Bond strengths (calculated, gas phase, 298.15 K, some bonds left out, ±2 kJ/mol)**

**N#CC(Cc1ccc(N)cc1)C1CO1**

bond: radicals formed, bond dissociation enthalpy (kJ/mol)
- C-C: [C]#N + Nc1ccc(C[CH]C2CO2)cc1, 494.9
- C-H: N#CC(Cc1c[c]c(N)cc1)C1CO1 + [H] (hydrogen atom), 473.9
- C-H: N#CC(Cc1[c]cc(N)cc1)C1CO1 + [H] (hydrogen atom), 470.9
- C-C: [CH2]C(C#N)C1CO1 + Nc1cc[c]cc1, 444.0
- C-N: N#CC(Cc1cc[c]cc1)C1CO1 + [NH2] (amino radical), 437.1
- C-H: N#CC(Cc1ccc(N)cc1)C1[CH]O1 + [H] (hydrogen atom), 436.7
- C-H: N#CC(Cc1ccc(N)cc1)[C]1CO1 + [H] (hydrogen atom), 434.6
- N-H: N#CC(Cc1ccc([NH])cc1)C1CO1 + [H] (hydrogen atom), 380.8
- C-H: N#CC([CH]c1ccc(N)cc1)C1CO1 + [H] (hydrogen atom), 376.0
- C-H: N#C[C](Cc1ccc(N)cc1)C1CO1 + [H] (hydrogen atom), 375.4
- C-C: N#C[CH]Cc1ccc(N)cc1 + [CH]1CO1, 369.6
- C-C: N#C[CH]C1CO1 + [CH2]c1ccc(N)cc1, 288.5

**N#CC(Cc1ccc([N+](=O)[O-])cc1)OC(F)(F)F**

- C-F: N#CC(Cc1ccc([N+](=O)[O-])cc1)O[C](F)F + [F] (fluorine atom), 534.3
- C-H: N#CC(Cc1c[c]c([N+](=O)[O-])cc1)OC(F)(F)F + [H] (hydrogen atom), 484.8
- C-H: N#CC(Cc1[c]cc([N+](=O)[O-])cc1)OC(F)(F)F + [H] (hydrogen atom), 474.4
- C-C: [C]#N + O=[N+]([O-])c1ccc(C[CH]OC(F)(F)F)cc1, 470.8
- C-C: [CH2]C(C#N)OC(F)(F)F + O=[N+]([O-])c1cc[c]cc1, 441.8
- C-O: N#CC([O])Cc1ccc([N+](=O)[O-])cc1 + F[C](F)F, 433.9
- C-H: N#CC([CH]c1ccc([N+](=O)[O-])cc1)OC(F)(F)F + [H] (hydrogen atom), 383.3
- C-H: N#C[C](Cc1ccc([N+](=O)[O-])cc1)OC(F)(F)F + [H] (hydrogen atom), 382.4
- C-O: N#C[CH]Cc1ccc([N+](=O)[O-])cc1 + [O]C(F)(F)F, 358.5
- C-C: N#C[CH]OC(F)(F)F + [CH2]c1ccc([N+](=O)[O-])cc1, 291.0

**N#CC(Cc1ccccc1)c1ccc(N)cc1**

- C-H: N#CC(Cc1ccccc1)c1c[c]c(N)cc1 + [H] (hydrogen atom), 474.5
- C-H: N#CC(Cc1cc[c]cc1)c1ccc(N)cc1 + [H] (hydrogen atom), 472.3
- C-H: N#CC(Cc1c[c]ccc1)c1ccc(N)cc1 + [H] (hydrogen atom), 471.4
- C-H: N#CC(Cc1ccccc1)c1[c]cc(N)cc1 + [H] (hydrogen atom), 471.0
- C-H: N#CC(Cc1[c]cccc1)c1ccc(N)cc1 + [H] (hydrogen atom), 470.7
- C-C: [C]#N + Nc1ccc([CH]Cc2ccccc2)cc1, 454.0
- C-C: [CH2]C(C#N)c1ccc(N)cc1 + [c]1ccccc1 (phenyl radical), 442.6
- C-N: N#CC(Cc1ccccc1)c1cc[c]cc1 + [NH2] (amino radical), 438.4
- C-C: N#C[CH]Cc1ccccc1 + Nc1cc[c]cc1, 405.5
- N-H: N#CC(Cc1ccccc1)c1ccc([NH])cc1 + [H] (hydrogen atom), 382.1
- C-H: N#CC([CH]c1ccccc1)c1ccc(N)cc1 + [H] (hydrogen atom), 380.5
- C-H: N#C[C](Cc1ccccc1)c1ccc(N)cc1 + [H] (hydrogen atom), 337.3
- C-C: N#C[CH]c1ccc(N)cc1 + [CH2]c1ccccc1 (benzyl radical), 244.7

**N#CC(Cc1cccs1)C(F)(F)F**

- C-F: N#CC(Cc1cccs1)[C](F)F + [F] (fluorine atom), 530.0
- C-H: N#CC(Cc1cc[c]s1)C(F)(F)F + [H] (hydrogen atom), 493.7
- C-C: [C]#N + FC(F)(F)[CH]Cc1cccs1, 487.4
- C-H: N#CC(Cc1[c]ccs1)C(F)(F)F + [H] (hydrogen atom), 486.0
- C-H: N#CC(Cc1c[c]cs1)C(F)(F)F + [H] (hydrogen atom), 484.7
- C-C: [CH2]C(C#N)C(F)(F)F + [c]1cccs1, 458.2
- C-H: N#C[C](Cc1cccs1)C(F)(F)F + [H] (hydrogen atom), 395.0
- C-C: N#C[CH]Cc1cccs1 + F[C](F)F, 368.0
- C-H: N#CC([CH]c1cccs1)C(F)(F)F + [H] (hydrogen atom), 363.0
- C-C: N#C[CH]C(F)(F)F + [CH2]c1cccs1, 297.7

**N#CC(Cl)C[SiH3]**

- C-C: [C]#N + [SiH3]C[CH]Cl, 461.5
- C-H: N#CC(Cl)[CH][SiH3] + [H] (hydrogen atom), 413.4
- Si-H: N#CC(Cl)C[SiH2] + [H] (hydrogen atom), 387.1
- C-H: N#C[C](Cl)C[SiH3] + [H] (hydrogen atom), 362.7
- C-Si: [CH2]C(Cl)C#N + [SiH3], 360.5
- C-C: N#C[CH]Cl + [CH2][SiH3], 325.9
- C-Cl: N#C[CH]C[SiH3] + [Cl] (chlorine atom), 289.5

**N#CC(F)CC(=O)O**

- C-C: [C]#N + O=C(O)C[CH]F, 480.4
- O-H: N#CC(F)CC([O])=O + [H] (hydrogen atom), 468.5
- C-O: N#CC(F)C[C]=O + [OH] (hydroxyl radical), 462.7
- C-F: N#C[CH]CC(=O)O + [F] (fluorine atom), 418.4
- C-H: N#CC(F)[CH]C(=O)O + [H] (hydrogen atom), 410.6
- C-C: [CH2]C(F)C#N + O=[C]O, 389.7
- C-H: N#C[C](F)CC(=O)O + [H] (hydrogen atom), 388.2
- C-C: N#C[CH]F + [CH2]C(=O)O, 333.0

**N#CC(F)CCl**

- C-C: [C]#N + F[CH]CCl, 467.6
- C-F: N#C[CH]CCl + [F] (fluorine atom), 417.6
- C-H: N#CC(F)[CH]Cl + [H] (hydrogen atom), 410.3
- C-H: N#C[C](F)CCl + [H] (hydrogen atom), 382.1
- C-Cl: [CH2]C(F)C#N + [Cl] (chlorine atom), 348.2
- C-C: N#C[CH]F + [CH2]Cl, 336.2

**N#CC(N)CC(=O)O**

- O-H: N#CC(N)CC([O])=O + [H] (hydrogen atom), 468.4
- C-C: [C]#N + N[CH]CC(=O)O, 462.4
- C-O: N#CC(N)C[C]=O + [OH] (hydroxyl radical), 462.4
- N-H: N#CC([NH])CC(=O)O + [H] (hydrogen atom), 433.1
- C-H: N#CC(N)[CH]C(=O)O + [H] (hydrogen atom), 411.9
- C-C: [CH2]C(N)C#N + O=[C]O, 393.0
- C-H: N#C[C](N)CC(=O)O + [H] (hydrogen atom), 344.4
- C-N: N#C[CH]CC(=O)O + [NH2] (amino radical), 329.2
- C-C: N#C[CH]N + [CH2]C(=O)O, 293.6